# Isomers of C8H9N3O5S (computed, isolated molecules, 298.15 K, ±0.012 eV)

isomer: relative enthalpy (eV)
COC(=O)c1c(S(N)(=O)=O)ccnc1/C=N/O: 0.000
COC(=O)c1c(S(N)(=O)=O)ccnc1/C=N\O: 0.137